Computed electron affinities of radicals (gas phase, 298.15 K, machine-learned potential, ±0.5 kcal/mol)

| radical | anion | electron affinity (kcal/mol) |
| --- | --- | --- |
| ON=COC1=NN=N[N]1 | ON=COc1nnn[n-]1 | 96.5 |
| C[Si](C)(C)C(Cl)Cc1ccc([NH])cc1 | C[Si](C)(C)C(Cl)Cc1ccc([NH-])cc1 | 44.6 |
| [CH2]C(=O)Nc1nc(C#N)c[nH]1 | [CH2-]C(=O)Nc1nc(C#N)c[nH]1 | 62.3 |
| CC(=O)NC1=NC(C#N)=C[N]1 | CC(=O)Nc1nc(C#N)c[n-]1 | 79.8 |